# Acidities, calculated (gas phase, 298.15 K, machine-learned potential, ±2 kJ/mol)

## CS(=O)(=O)CC(O)CCN

| ion formed | atom | deprotonation enthalpy (kJ/mol) |
| --- | --- | --- |
| CS(=O)(=O)CC([O-])CCN | O | 1483.7 |
| [CH2-]S(=O)(=O)CC(O)CCN | C | 1513.0 |
| CS(=O)(=O)[CH-]C(O)CCN | C | 1518.7 |

## CS(=O)(=O)CC(O)CCc1ccccc1

| ion formed | atom | deprotonation enthalpy (kJ/mol) |
| --- | --- | --- |
| CS(=O)(=O)CC([O-])CCc1ccccc1 | O | 1481.0 |
| CS(=O)(=O)[CH-]C(O)CCc1ccccc1 | C | 1499.0 |
| [CH2-]S(=O)(=O)CC(O)CCc1ccccc1 | C | 1499.1 |

## CS(=O)(=O)CC(O)CF

| ion formed | atom | deprotonation enthalpy (kJ/mol) |
| --- | --- | --- |
| CS(=O)(=O)CC([O-])CF | O | 1464.1 |
| [CH2-]S(=O)(=O)CC(O)CF | C | 1493.0 |
| CS(=O)(=O)[CH-]C(O)CF | C | 1496.9 |

## CS(=O)(=O)CC(O)CN[N+](=O)[O-]

| ion formed | atom | deprotonation enthalpy (kJ/mol) |
| --- | --- | --- |
| CS(=O)(=O)CC(O)C[N-][N+](=O)[O-] | N | 1359.4 |
| CS(=O)(=O)CC([O-])CN[N+](=O)[O-] | O | 1414.8 |
| CS(=O)(=O)[CH-]C(O)CN[N+](=O)[O-] | C | 1456.9 |
| [CH2-]S(=O)(=O)CC(O)CN[N+](=O)[O-] | C | 1467.6 |

## CS(=O)(=O)CC(O)COO

| ion formed | atom | deprotonation enthalpy (kJ/mol) |
| --- | --- | --- |
| CS(=O)(=O)CC(O)CO[O-] | O | 1431.8 |
| CS(=O)(=O)CC([O-])COO | O | 1469.9 |
| [CH2-]S(=O)(=O)CC(O)COO | C | 1491.8 |
| CS(=O)(=O)[CH-]C(O)COO | C | 1502.5 |

## CS(=O)(=O)CC(O)CS

| ion formed | atom | deprotonation enthalpy (kJ/mol) |
| --- | --- | --- |
| CS(=O)(=O)CC(O)C[S-] | S | 1391.5 |
| CS(=O)(=O)CC([O-])CS | O | 1468.5 |
| [CH2-]S(=O)(=O)CC(O)CS | C | 1482.2 |
| CS(=O)(=O)[CH-]C(O)CS | C | 1486.9 |

## CS(=O)(=O)CC(O)C[N+](=O)[O-]

| ion formed | atom | deprotonation enthalpy (kJ/mol) |
| --- | --- | --- |
| CS(=O)(=O)CC(O)[CH-][N+](=O)[O-] | C | 1399.1 |
| CS(=O)(=O)CC([O-])C[N+](=O)[O-] | O | 1435.3 |
| CS(=O)(=O)[CH-]C(O)C[N+](=O)[O-] | C | 1466.9 |
| [CH2-]S(=O)(=O)CC(O)C[N+](=O)[O-] | C | 1474.7 |

## CS(=O)(=O)OCC(O)CCl

| ion formed | atom | deprotonation enthalpy (kJ/mol) |
| --- | --- | --- |
| CS(=O)(=O)OCC([O-])CCl | O | 1450.2 |
| [CH2-]S(=O)(=O)OCC(O)CCl | C | 1471.0 |

## CS(=O)(=O)OCC(O)CN

| ion formed | atom | deprotonation enthalpy (kJ/mol) |
| --- | --- | --- |
| [CH2-]S(=O)(=O)OCC(O)CN | C | 1496.4 |
| CS(=O)(=O)OCC([O-])CN | O | 1519.2 |

## CSCC(O)CBr

| ion formed | atom | deprotonation enthalpy (kJ/mol) |
| --- | --- | --- |
| CSCC([O-])CBr | O | 1493.8 |

## CSCC(O)CC#N

| ion formed | atom | deprotonation enthalpy (kJ/mol) |
| --- | --- | --- |
| CSCC([O-])CC#N | O | 1486.5 |
| CSCC(O)[CH-]C#N | C | 1530.0 |

## CSCC(O)CC(C)(C)C

| ion formed | atom | deprotonation enthalpy (kJ/mol) |
| --- | --- | --- |
| CSCC([O-])CC(C)(C)C | O | 1536.0 |